Geometry, calculated (isolated molecules, Å, at the energy minimum)

27
C8H16O2Si
C -1.7479 0.4229 1.4056
C -0.4339 0.6618 1.5002
H 1.0674 2.7347 1.3915
H -2.1130 1.1403 -0.6345
C -3.6721 -0.2955 -0.1092
H 2.0369 0.9861 -2.4423
C 0.4760 1.1409 0.4179
H 0.0615 0.4580 2.4436
O -3.9338 0.9944 0.4364
C -2.5673 0.6181 0.1991
H -0.4785 -0.7727 -2.0203
C 2.2850 -1.2903 0.8586
H 2.8472 -2.1055 0.4005
H 2.9890 -0.6554 1.3971
H -3.9762 -0.4322 -1.1391
H 3.1276 -0.3752 -2.1807
Si 1.3749 -0.3036 -0.4343
H -0.6379 -1.7503 -0.5590
H 1.5966 -1.7258 1.5837
H -2.2868 0.0473 2.2673
H 0.5411 -2.1902 -1.7951
O 1.4970 2.0010 0.9454
C 2.5629 0.4117 -1.6785
H 3.2696 1.0785 -1.1850
H -3.8669 -1.1234 0.5616
H -0.0955 1.6730 -0.3525
C 0.0771 -1.3487 -1.2782

Structure: C[Si](C)(C)[C@H](O)/C=C\[C@H]1CO1

27
C8H16O2Si
H -2.7696 -0.2899 -0.5739
H 2.4943 0.3374 -1.9738
C 1.1546 1.8872 -1.2931
O 0.6706 1.1352 1.5670
H 0.5258 2.2160 -0.4794
C -0.6525 -2.6915 0.2113
H -1.8634 1.1283 -0.0427
H -1.2455 0.1268 -1.3604
H -2.7511 -1.3074 2.3922
H -1.2104 -1.5522 3.2141
Si -0.8561 -0.9452 0.8402
H 1.5320 1.5494 1.6680
C -1.7666 0.1037 -0.4025
H -0.1513 -2.7064 -0.7570
C 1.8319 0.5859 -1.1519
H 1.3808 -0.7893 1.8699
H 2.2526 -1.2290 -0.2499
C 1.7070 -0.2965 -0.1506
H 0.0419 3.0882 -2.7735
H -0.0683 -3.2991 0.9042
O 1.9613 2.9316 -1.8748
H -1.6246 -3.1718 0.0908
C -1.7317 -0.9303 2.4851
C 0.8788 -0.1996 1.0918
H -1.7778 0.0845 2.8801
C 0.8750 2.4110 -2.6339
H 1.1624 1.8231 -3.4974

Structure: C[Si](C)(C)[C@H](O)/C=C\[C@@H]1CO1

34
C12H18N2O2
H -2.8011 -1.7293 3.6572
H 1.2428 -2.7560 -1.4368
H -3.8066 -0.2638 3.6468
H -2.1590 -0.2044 4.3094
H -2.2801 0.6651 -0.1702
O -2.2392 -0.2771 2.2915
C -2.7861 -0.6418 3.5384
C 0.8619 1.4460 -1.8544
C 1.7367 3.2544 -0.5197
H -0.3852 -0.7570 0.7801
N -0.9325 -0.9309 -0.0440
H -0.0482 3.3806 -1.7066
H -2.7889 -0.8505 -0.9246
H 3.7149 0.5100 -0.2968
C 2.7953 2.4439 -0.1270
C 0.7719 2.7522 -1.3878
H 1.6673 4.2708 -0.1590
H -4.0062 -0.3880 1.2239
C 1.1638 -1.7503 -1.0212
C -0.3167 -1.3802 -1.1585
H -3.0587 -1.8906 1.3034
H 0.1104 1.0569 -2.5299
O -0.8823 -1.4928 -2.2367
H 1.5869 -0.8959 -2.9355
H 3.0116 -1.1625 -1.9182
H 3.5543 2.8286 0.5400
N 1.7386 -1.7674 0.3124
C 1.9802 -0.8116 -1.9241
C -2.2843 -0.4223 -0.0615
C 1.9181 0.6195 -1.4613
C 2.8842 1.1365 -0.5968
H 1.2181 -2.3549 0.9475
H 1.8093 -0.8372 0.7044
C -2.9910 -0.8001 1.2157

Structure: COCCNC(=O)[C@H](N)Cc1ccccc1

34
C9H20O3SSi
H -1.8477 0.0418 -3.9664
H -1.7553 4.5987 0.2601
H 0.9200 1.0361 1.9661
H -0.1485 -2.8801 3.3042
H -2.0084 2.1217 -2.4745
S -1.1164 2.3973 -0.2832
C 0.1380 -2.8932 2.2516
C 0.3363 -1.2752 -0.8350
H -0.2263 2.2769 -2.4910
H 3.4680 -0.6560 2.4713
C -0.9707 0.3002 -2.0246
H 0.1531 0.2279 3.3330
C -1.6629 4.0614 -0.6800
H 0.6694 -3.8263 2.0586
H -0.7699 -2.8965 1.6483
H 3.3865 -2.4186 2.4381
H 2.3103 -0.7039 -0.2745
C -1.0794 1.8098 -1.9950
H 1.9771 -2.4531 -0.2503
C -0.9333 -0.2328 -3.4415
H -0.9216 4.5454 -1.3144
Si 1.1957 -1.4195 1.8335
O -0.5222 -2.1050 -1.0077
H 2.6980 -1.5287 3.7943
H -2.6299 4.0029 -1.1758
H -0.8544 -1.3164 -3.4292
H -0.0829 0.1845 -3.9803
H -1.7992 -0.1375 -1.4695
C 1.5717 -1.4654 -0.0292
O 0.2517 -0.0156 -1.3303
C 0.3239 0.1693 2.2563
O -2.2647 1.7108 0.3608
H -0.6467 0.2541 1.7637
C 2.8404 -1.5150 2.7125

Structure: C[C@H](C[S@@](C)=O)OC(=O)C[Si](C)(C)C

20
C5H10O3S2
H 1.3497 2.9242 0.1581
O 3.0681 1.1333 -0.9148
H -0.4116 -2.6666 1.1930
H -1.2745 -0.4458 -2.0520
C -1.2056 -2.0431 0.7948
S -0.5719 2.1588 -0.9049
O -0.7220 -1.4775 -0.4146
C 2.1541 0.4551 -0.5311
H -2.0874 -2.6550 0.5965
S -2.0525 0.9194 -0.2528
H 0.9905 -1.0346 -0.7931
C -1.6667 -0.6629 -1.0628
O 1.8215 -0.6819 -1.1552
H 0.1202 2.5020 1.3615
H -1.4602 -1.2625 1.5137
C 1.3279 0.8386 0.6838
H 0.5997 0.0715 0.9393
H -2.6261 -1.1831 -1.1378
C 0.6258 2.1656 0.4591
H 2.0210 0.9445 1.5192

Structure: COCSSCCC(=O)O